**Electron affinities of radicals, computed (gas phase, 298.15 K, from a machine-learned potential, ±2 kJ/mol)**

radical: anion, electron affinity (kJ/mol)
- [CH2]C(=O)CC(C)C(C)C: [CH2-]C(=O)CC(C)C(C)C, 185
- CC(=O)[CH]C(C)C(C)C: CC(=O)[CH-]C(C)C(C)C, 168
- O=C([C](COB(O)O)C(O)C(F)F)c1c(F)cnc(Br)c1C(F)F: O=C(c1c(F)cnc(Br)c1C(F)F)[C-](COB(O)O)C(O)C(F)F, 342
- [O]B(O)OCC(C(=O)c1c(F)cnc(Br)c1C(F)F)C(O)C(F)F: O=C(c1c(F)cnc(Br)c1C(F)F)C(COB([O-])O)C(O)C(F)F, 382
- CC#CC(=N)CC[NH]: CC#CC(=N)CC[NH-], 88
- FC(F)(F)CC=NC[S]: FC(F)(F)CC=NC[S-], 239
- [O]c1nc(C(F)F)no1: [O-]c1nc(C(F)F)no1, 382
- [CH2]C(=O)c1ccc(Cl)s1: [CH2-]C(=O)c1ccc(Cl)s1, 226